**Isomers, calculated (gas phase, 298.15 K, from a machine-learned potential, ±0.3 kcal/mol)**

C11H20O2

isomer,ΔH relative to the lowest isomer listed (kcal/mol)
CC(=O)O[C@H]1CCC[C@@H](C(C)C)C1,0.0
CC(=O)O[C@H]1CCC[C@H](C(C)C)C1,0.4

C14H14N4O2S

isomer,ΔH relative to the lowest isomer listed (kcal/mol)
C=Cc1nncc2c(SC[C@H]3N[C@@H]3C(=O)OC)ccnc12,0.0
C=Cc1nncc2c(SC[C@H]3N[C@H]3C(=O)OC)ccnc12,0.7

C5H6O3

isomer,ΔH relative to the lowest isomer listed (kcal/mol)
O=C/C=C(\O)CC=O,0.0
O=C/C=C/[C@H](O)C=O,14.2
O=C(O)C=C=CCO,14.8
CC(=O)OC=C=CO,24.1
COC=C=CC(=O)O,24.3